# Isomers of C8H7BN2O2 (calculated, gas phase, 298.15 K, ±0.6 kcal/mol)

| isomer | ΔH relative to the lowest isomer listed (kcal/mol) |
| --- | --- |
| N#CBCc1ccc([N+](=O)[O-])cc1 | 147.0 |
| OB(O)c1cccc2ccnnc12 | 15.9 |
| OB(O)c1ccc2nccnc2c1 | 4.4 |
| OB(O)c1cc2ccncc2cn1 | 0.0 |